**Reaction enthalpies from bond strengths (calculated, gas phase, 298.15 K, bond dissociation enthalpies in kcal/mol, ±0.5 kcal/mol)**

CC(=O)OCCc1cccc(C(C)(C)C)c1 + ClCl → CC(=O)OCCc1cccc(C(C)(C)CCl)c1 + Cl
Broken: C-H in CC(=O)OCCc1cccc(C(C)(C)C)c1 102.5, Cl-Cl in ClCl 57.8
Formed: C-Cl in CC(=O)OCCc1cccc(C(C)(C)CCl)c1 86.2, H-Cl in Cl 103.0
ΔH = 160.3 - 189.2 = -28.9 kcal/mol

COC(=O)c1cncc(C)c1 + S → CS + Cc1cncc(C(=O)O)c1
Broken: C-O in COC(=O)c1cncc(C)c1 88.5, S-H in S 90.9
Formed: C-S in CS 74.4, O-H in Cc1cncc(C(=O)O)c1 110.2
ΔH = 179.4 - 184.6 = -5.2 kcal/mol

CCC(=O)CN + [H][H] → CCC(C)=O + N
Broken: C-N in CCC(=O)CN 80.6, H-H in [H][H] 104.1
Formed: C-H in CCC(C)=O 96.4, N-H in N 107.2
ΔH = 184.7 - 203.6 = -18.9 kcal/mol